## Calculated electron affinities of radicals (isolated molecules, 298.15 K, ±1.9 kJ/mol)

radical: anion, electron affinity (kJ/mol)
- CN=C(CC[NH])OC: CN=C(CC[NH-])OC, 95.4
- CN=C(CCO)B([O])O: CN=C(CCO)B([O-])O, 331.2
- CN=C(CC[O])OC: CN=C(CC[O-])OC, 209.6